Enthalpies of isomers of C12H15NO3, computed (isolated molecules, 298.15 K, ±3 kJ/mol)

| isomer | enthalpy above the lowest of these (kJ/mol) |
| --- | --- |
| N=C(CCC(=O)O)OCCc1ccccc1 | 0 |
| CC(=O)OCC(=N)OCCc1ccccc1 | 48 |
| COC(=O)CC(=N)OCc1ccc(C)cc1 | 53 |